Electron affinities of radicals (calculated, gas phase, 298.15 K, from a machine-learned potential, ±0.5 kcal/mol):

radical           anion              electron affinity (kcal/mol)
COc1coc(C[NH])n1  COc1coc(C[NH-])n1  26.5
COc1coc([NH])n1   COc1coc([NH-])n1   41.3